**Reaction enthalpies from bond strengths (calculated, isolated molecules, 298.15 K, bond dissociation enthalpies in kJ/mol, ±2 kJ/mol)**

O=C(Cl)c1nnon1 + Cl -> O=C(Cl)Cl + c1nnon1: ΔH 16.3 kJ/mol
  broken: C-C in O=C(Cl)c1nnon1 420.3, Cl-H in Cl 431.1
  formed: C-Cl in O=C(Cl)Cl 320.1, C-H in c1nnon1 515.0

ClCC1CCC1CCl + F -> FCCl + ClCC1CCC1: ΔH 70.8 kJ/mol
  broken: C-C in ClCC1CCC1CCl 379.0, F-H in F 570.3
  formed: C-F in FCCl 459.0, C-H in ClCC1CCC1 419.5

NCc1ccnc(B(O)O)c1 + CCl -> C + NCc1cc(B(O)O)ncc1Cl: ΔH -21.0 kJ/mol
  broken: H-C in NCc1ccnc(B(O)O)c1 475.0, C-Cl in CCl 349.7
  formed: H-C in C 438.0, C-Cl in NCc1cc(B(O)O)ncc1Cl 407.7

COc1ccncc1CN + [H][H] -> CO + NCc1cccnc1: ΔH -37.8 kJ/mol
  broken: O-C in COc1ccncc1CN 433.6, H-H in [H][H] 435.4
  formed: O-H in CO 438.1, C-H in NCc1cccnc1 468.7